Computed positions (Å), relaxed molecules. Atoms in the order of the SMILES, hydrogens last

atom	x (Å)	y (Å)	z (Å)
C1	2.251	-1.252	-3.334
N2	2.418	-0.183	-2.368
C3	2.092	-0.357	-1.168
C4	2.229	0.688	-0.104
C5	0.913	0.951	0.586
C6	0.692	0.545	1.903
C7	-0.530	0.750	2.520
C8	-1.568	1.368	1.821
O9	-2.734	1.524	2.505
C10	-3.814	2.105	1.801
C11	-1.366	1.779	0.507
C12	-0.130	1.565	-0.097
O13	1.608	-1.569	-0.637
C14	0.331	-1.919	-0.958
C15	-0.075	-3.146	-0.201
O16	-0.348	-1.304	-1.730
H17	2.223	-2.246	-2.884
H18	3.072	-1.203	-4.044
H19	1.320	-1.088	-3.873
H20	2.958	0.339	0.629
H21	2.622	1.584	-0.578
H22	1.490	0.061	2.452
H23	-0.704	0.441	3.541
H24	-4.081	1.507	0.928
H25	-4.646	2.124	2.496
H26	-3.579	3.123	1.486
H27	-2.154	2.254	-0.057
H28	0.012	1.866	-1.127
H29	-0.130	-2.900	0.858
H30	0.671	-3.927	-0.325
H31	-1.044	-3.482	-0.554

Bonds of each atom but hydrogen, with their lengths:
C1: N2 1.450, H17 1.091, H18 1.087, H19 1.088
N2: C1 1.450, C3 1.256
C3: N2 1.256, C4 1.498, O13 1.409
C4: C3 1.498, C5 1.509, H20 1.091, H21 1.087
C5: C4 1.509, C6 1.396, C12 1.390
C6: C5 1.396, C7 1.384, H22 1.083
C7: C6 1.384, C8 1.396, H23 1.081
C8: C7 1.396, O9 1.361, C11 1.392
O9: C8 1.361, C10 1.414
C10: O9 1.414, H24 1.091, H25 1.084, H26 1.091
C11: C8 1.392, C12 1.392, H27 1.079
C12: C5 1.390, C11 1.392, H28 1.082
O13: C3 1.409, C14 1.362
C14: O13 1.362, C15 1.498, O16 1.198
C15: C14 1.498, H29 1.089, H30 1.087, H31 1.085
O16: C14 1.198

Double bonds: N2=C3, C14=O16
Aromatic bonds: C5:C6, C5:C12, C6:C7, C7:C8, C8:C11, C11:C12

SMILES: C/N=C(/Cc1ccc(OC)cc1)OC(C)=O


atom	x (Å)	y (Å)	z (Å)
C1	-0.068	-2.099	-2.225
O2	-0.504	-1.167	-1.256
C3	-0.366	-1.666	0.060
C4	-0.523	-0.514	1.003
C5	-1.639	-0.401	1.820
C6	-1.772	0.710	2.643
C7	-0.775	1.673	2.604
N8	0.309	1.582	1.829
C9	0.438	0.507	1.046
C10	1.675	0.448	0.196
C11	1.492	0.837	-1.267
C12	0.511	1.935	-1.564
O13	2.157	0.304	-2.127
H14	-0.224	-1.644	-3.197
H15	0.997	-2.316	-2.101
H16	-0.640	-3.028	-2.160
H17	0.620	-2.132	0.175
H18	-1.122	-2.432	0.260
H19	-2.397	-1.173	1.805
H20	-2.626	0.831	3.293
H21	-0.841	2.558	3.224
H22	2.390	1.158	0.617
H23	2.131	-0.541	0.207
H24	0.623	2.752	-0.852
H25	0.650	2.286	-2.582
H26	-0.497	1.534	-1.450

Bonds of each atom but hydrogen, with their lengths:
C1: O2 1.413, H14 1.085, H15 1.094, H16 1.093
O2: C1 1.413, C3 1.414
C3: O2 1.414, C4 1.497, H17 1.097, H18 1.095
C4: C3 1.497, C5 1.388, C9 1.403
C5: C4 1.388, C6 1.389, H19 1.082
C6: C5 1.389, C7 1.387, H20 1.080
C7: C6 1.387, N8 1.336, H21 1.083
N8: C7 1.336, C9 1.336
C9: C4 1.403, N8 1.336, C10 1.502
C10: C9 1.502, C11 1.525, H22 1.092, H23 1.089
C11: C10 1.525, C12 1.502, O13 1.211
C12: C11 1.502, H24 1.089, H25 1.086, H26 1.091
O13: C11 1.211

Double bond: C11=O13
Aromatic bonds: C4:C5, C4:C9, C5:C6, C6:C7, C7:N8, N8:C9

SMILES: COCc1cccnc1CC(C)=O


atom	x (Å)	y (Å)	z (Å)
N1	1.745	0.588	-1.374
C2	0.666	1.529	-1.236
O3	0.729	2.326	-0.060
C4	0.631	2.424	-2.468
Cl5	2.101	3.439	-2.559
C6	-0.669	0.781	-1.156
C7	-0.703	-0.234	-0.047
C8	-0.950	0.160	1.269
C9	-0.958	-0.768	2.300
C10	-0.715	-2.098	1.994
N11	-0.724	-3.088	3.078
O12	-0.529	-4.257	2.780
O13	-0.926	-2.683	4.213
C14	-0.469	-2.527	0.700
C15	-0.463	-1.582	-0.318
H16	2.622	1.070	-1.528
H17	1.834	0.036	-0.531
H18	1.508	2.887	-0.131
H19	-0.214	3.103	-2.417
H20	0.600	1.830	-3.376
H21	-0.838	0.286	-2.112
H22	-1.454	1.522	-1.004
H23	-1.124	1.204	1.485
H24	-1.147	-0.481	3.322
H25	-0.287	-3.572	0.508
H26	-0.265	-1.893	-1.334

Bonds of each atom but hydrogen, with their lengths:
N1: C2 1.438, H16 1.013, H17 1.012
C2: N1 1.438, O3 1.422, C4 1.523, C6 1.532
O3: C2 1.422, H18 0.963
C4: C2 1.523, Cl5 1.789, H19 1.085, H20 1.085
Cl5: C4 1.789
C6: C2 1.532, C7 1.504, H21 1.090, H22 1.090
C7: C6 1.504, C8 1.396, C15 1.396
C8: C7 1.396, C9 1.387, H23 1.080
C9: C8 1.387, C10 1.386, H24 1.078
C10: C9 1.386, N11 1.468, C14 1.385
N11: C10 1.468, O12 1.222, O13 1.222
O12: N11 1.222
O13: N11 1.222
C14: C10 1.385, C15 1.389, H25 1.078
C15: C7 1.396, C14 1.389, H26 1.081

Double bond: N11=O12
Aromatic bonds: C7:C8, C7:C15, C8:C9, C9:C10, C10:C14, C14:C15

SMILES: N[C@@](O)(CCl)Cc1ccc([N+](=O)[O-])cc1


atom	x (Å)	y (Å)	z (Å)
C1	-0.866	2.525	-0.754
O2	-0.052	1.348	-0.611
C3	-0.645	0.337	0.002
O4	-1.761	0.355	0.460
C5	0.266	-0.902	0.101
O6	-0.504	-1.960	0.558
C7	0.894	-1.266	-1.243
C8	-0.115	-1.382	-2.291
N9	-0.930	-1.434	-3.109
O10	1.358	-0.635	0.932
C11	1.012	-0.334	2.276
H12	-1.743	2.291	-1.350
H13	-1.174	2.885	0.223
H14	-0.237	3.250	-1.255
H15	-1.360	-1.597	0.822
H16	1.406	-2.216	-1.112
H17	1.619	-0.504	-1.519
H18	1.949	-0.176	2.799
H19	0.409	0.576	2.337
H20	0.469	-1.160	2.733

Bonds of each atom but hydrogen, with their lengths:
C1: O2 1.438, H12 1.086, H13 1.086, H14 1.083
O2: C1 1.438, C3 1.323
C3: O2 1.323, O4 1.206, C5 1.541
O4: C3 1.206
C5: C3 1.541, O6 1.386, C7 1.527, O10 1.398
O6: C5 1.386, H15 0.967
C7: C5 1.527, C8 1.459, H16 1.087, H17 1.087
C8: C7 1.459, N9 1.156
N9: C8 1.156
O10: C5 1.398, C11 1.420
C11: O10 1.420, H18 1.085, H19 1.093, H20 1.089

Double bond: C3=O4
Triple bond: C8#N9

SMILES: COC(=O)[C@@](O)(CC#N)OC


atom	x (Å)	y (Å)	z (Å)
C1	0.666	-3.068	1.985
N2	0.813	-1.851	1.204
C3	-0.225	-1.231	0.798
C4	-1.651	-1.641	1.056
C5	-0.002	0.008	-0.002
C6	1.291	0.529	-0.125
C7	1.527	1.674	-0.865
C8	0.452	2.297	-1.486
N9	0.694	3.513	-2.272
O10	1.846	3.910	-2.361
O11	-0.272	4.055	-2.791
C12	-0.840	1.812	-1.388
C13	-1.058	0.663	-0.637
H14	0.228	-2.859	2.963
H15	1.651	-3.498	2.143
H16	0.044	-3.811	1.483
H17	-2.212	-0.809	1.480
H18	-2.142	-1.922	0.123
H19	-1.712	-2.480	1.739
H20	2.099	0.016	0.372
H21	2.516	2.090	-0.968
H22	-1.645	2.326	-1.887
H23	-2.066	0.280	-0.563

Bonds of each atom but hydrogen, with their lengths:
C1: N2 1.453, H14 1.092, H15 1.086, H16 1.091
N2: C1 1.453, C3 1.275
C3: N2 1.275, C4 1.506, C5 1.492
C4: C3 1.506, H17 1.089, H18 1.091, H19 1.084
C5: C3 1.492, C6 1.399, C13 1.395
C6: C5 1.399, C7 1.384, H20 1.078
C7: C6 1.384, C8 1.389, H21 1.078
C8: C7 1.389, N9 1.468, C12 1.384
N9: C8 1.468, O10 1.222, O11 1.223
O10: N9 1.222
O11: N9 1.223
C12: C8 1.384, C13 1.390, H22 1.078
C13: C5 1.395, C12 1.390, H23 1.081

Double bonds: N2=C3, N9=O10
Aromatic bonds: C5:C6, C5:C13, C6:C7, C7:C8, C8:C12, C12:C13

SMILES: C/N=C(\C)c1ccc([N+](=O)[O-])cc1


atom	x (Å)	y (Å)	z (Å)
F1	-3.983	-2.524	2.872
C2	-3.014	-1.912	2.172
C3	-3.216	-0.613	1.744
C4	-2.209	0.010	1.019
C5	-1.013	-0.652	0.727
C6	0.053	0.022	-0.044
C7	-0.263	0.854	-1.120
C8	0.734	1.495	-1.843
C9	2.069	1.315	-1.498
C10	3.158	1.967	-2.296
F11	4.176	2.358	-1.483
F12	2.695	3.078	-2.925
C13	2.399	0.486	-0.430
C14	1.398	-0.152	0.290
C15	-0.848	-1.963	1.181
C16	-1.846	-2.603	1.905
H17	-4.139	-0.106	1.984
H18	-2.345	1.033	0.697
H19	-1.297	0.986	-1.406
H20	0.476	2.137	-2.673
H21	3.586	1.316	-3.058
H22	3.434	0.359	-0.148
H23	1.662	-0.769	1.138
H24	0.061	-2.499	0.947
H25	-1.733	-3.619	2.250

Bonds of each atom but hydrogen, with their lengths:
F1: C2 1.343
C2: F1 1.343, C3 1.383, C16 1.383
C3: C2 1.383, C4 1.388, H17 1.080
C4: C3 1.388, C5 1.398, H18 1.081
C5: C4 1.398, C6 1.478, C15 1.397
C6: C5 1.478, C7 1.396, C14 1.397
C7: C6 1.396, C8 1.388, H19 1.081
C8: C7 1.388, C9 1.391, H20 1.081
C9: C8 1.391, C10 1.499, C13 1.392
C10: C9 1.499, F11 1.360, F12 1.358, H21 1.090
F11: C10 1.360
F12: C10 1.358
C13: C9 1.392, C14 1.388, H22 1.080
C14: C6 1.397, C13 1.388, H23 1.081
C15: C5 1.397, C16 1.389, H24 1.081
C16: C2 1.383, C15 1.389, H25 1.079

Aromatic bonds: C2:C3, C2:C16, C3:C4, C4:C5, C5:C15, C6:C7, C6:C14, C7:C8, C8:C9, C9:C13, C13:C14, C15:C16

SMILES: Fc1ccc(-c2ccc(C(F)F)cc2)cc1


atom	x (Å)	y (Å)	z (Å)
N1	4.242	-2.572	-3.304
C2	3.480	-2.095	-2.574
C3	2.530	-1.504	-1.677
C4	1.264	-2.075	-1.528
C5	0.349	-1.501	-0.659
C6	0.684	-0.357	0.067
C7	-0.347	0.283	0.978
N8	-1.053	-0.758	1.696
O9	0.339	1.194	1.815
C10	-1.361	1.048	0.113
C11	-2.435	1.720	0.943
N12	-3.581	2.011	0.290
O13	-2.278	2.004	2.124
C14	1.948	0.207	-0.086
C15	2.872	-0.364	-0.950
H16	1.009	-2.963	-2.090
H17	-0.626	-1.946	-0.526
H18	-0.385	-1.292	2.240
H19	-1.695	-0.329	2.353
H20	-0.355	1.673	2.291
H21	-0.827	1.825	-0.436
H22	-1.814	0.372	-0.611
H23	-3.716	1.765	-0.671
H24	-4.304	2.501	0.784
H25	2.204	1.085	0.486
H26	3.855	0.067	-1.064

Bonds of each atom but hydrogen, with their lengths:
N1: C2 1.158
C2: N1 1.158, C3 1.434
C3: C2 1.434, C4 1.397, C15 1.395
C4: C3 1.397, C5 1.386, H16 1.081
C5: C4 1.386, C6 1.396, H17 1.080
C6: C5 1.396, C7 1.517, C14 1.393
C7: C6 1.517, N8 1.448, O9 1.415, C10 1.537
N8: C7 1.448, H18 1.014, H19 1.014
O9: C7 1.415, H20 0.968
C10: C7 1.537, C11 1.515, H21 1.091, H22 1.089
C11: C10 1.515, N12 1.351, O13 1.225
N12: C11 1.351, H23 1.001, H24 1.003
O13: C11 1.225
C14: C6 1.393, C15 1.388, H25 1.079
C15: C3 1.395, C14 1.388, H26 1.079

Double bond: C11=O13
Triple bond: N1#C2
Aromatic bonds: C3:C4, C3:C15, C4:C5, C5:C6, C6:C14, C14:C15

SMILES: N#Cc1ccc([C@@](N)(O)CC(N)=O)cc1